**Deprotonation enthalpies, calculated (gas phase, 298.15 K, from a machine-learned potential, ±2 kJ/mol)**

COCC1CN1CC#N:

{"ion_formed": "COCC1CN1[CH-]C#N", "atom": "C", "deprotonation_enthalpy_kj_per_mol": 1540.7}

CN(C)c1c[nH]c(CO)n1:

{"ion_formed": "CN(C)c1c[n-]c(CO)n1", "atom": "N", "deprotonation_enthalpy_kj_per_mol": 1435.8}
{"ion_formed": "CN(C)c1c[nH]c(C[O-])n1", "atom": "O", "deprotonation_enthalpy_kj_per_mol": 1509.5}

O=C(NCNC1CNCNC1)C1NCCCCCN1:

{"ion_formed": "O=C([N-]CNC1CNCNC1)C1NCCCCCN1", "atom": "N", "deprotonation_enthalpy_kj_per_mol": 1470.5}
{"ion_formed": "O=C(NCNC1CNCNC1)[C-]1NCCCCCN1", "atom": "C", "deprotonation_enthalpy_kj_per_mol": 1531.6}
{"ion_formed": "O=C(NC[N-]C1CNCNC1)C1NCCCCCN1", "atom": "N", "deprotonation_enthalpy_kj_per_mol": 1534.6}
{"ion_formed": "O=C(NCNC1CNCNC1)C1[N-]CCCCCN1", "atom": "N", "deprotonation_enthalpy_kj_per_mol": 1559.8}
{"ion_formed": "O=C(NCNC1C[N-]CNC1)C1NCCCCCN1", "atom": "N", "deprotonation_enthalpy_kj_per_mol": 1584.8}

CC(=O)CC(=O)N(C)Cc1ccc(C)cc1:

{"ion_formed": "CC(=O)[CH-]C(=O)N(C)Cc1ccc(C)cc1", "atom": "C", "deprotonation_enthalpy_kj_per_mol": 1449.6}
{"ion_formed": "[CH2-]C(=O)CC(=O)N(C)Cc1ccc(C)cc1", "atom": "C", "deprotonation_enthalpy_kj_per_mol": 1492.9}